**Bond strengths of C=CC(OC(=O)CC(=O)OC)OC(F)(F)F, calculated (gas phase, 298.15 K, ±0.03 eV)**

bond: radicals formed; bond dissociation enthalpy (eV)
- C-O: C=C[CH]OC(F)(F)F + COC(=O)CC([O])=O; 3.370
- C-O: C=C[CH]OC(=O)CC(=O)OC + [O]C(F)(F)F; 3.709
- C-C: [CH2]C(=O)OC(C=C)OC(F)(F)F + CO[C]=O; 3.831
- C-C: C=CC(O[C]=O)OC(F)(F)F + [CH2]C(=O)OC; 3.871
- C-H: C=C[C](OC(=O)CC(=O)OC)OC(F)(F)F + hydrogen atom, [H]; 3.888
- C-O: C=CC(OC(=O)CC([O])=O)OC(F)(F)F + methyl radical, [CH3]; 3.897
- C-H: C=CC(OC(=O)[CH]C(=O)OC)OC(F)(F)F + hydrogen atom, [H]; 4.202
- C-O: C=CC([O])OC(F)(F)F + COC(=O)C[C]=O; 4.273
- C-H: [CH2]OC(=O)CC(=O)OC(C=C)OC(F)(F)F + hydrogen atom, [H]; 4.343
- C-O: C=CC(OC(=O)C[C]=O)OC(F)(F)F + methoxy radical, C[O]; 4.389
- C-O: C=CC([O])OC(=O)CC(=O)OC + F[C](F)F; 4.407
- C-C: vinyl radical, [CH]=C + COC(=O)CC(=O)O[CH]OC(F)(F)F; 4.531
- C-H: C=[C]C(OC(=O)CC(=O)OC)OC(F)(F)F + hydrogen atom, [H]; 4.838
- C-H: [CH]=CC(OC(=O)CC(=O)OC)OC(F)(F)F + hydrogen atom, [H]; 4.917
- C-F: C=CC(O[C](F)F)OC(=O)CC(=O)OC + fluorine atom, [F]; 5.561